Distorted molecules: calculated positions (Å), relaxed positions (Å), forces (kcal/mol/Å, ±0.2) and work on the way back, half of force times distance (kcal/mol); atoms in the order of the SMILES, hydrogens last

CCC[C@@H](Br)C#N

C1: at (-0.093, 0.770, 2.009); relaxed (-0.099, 0.748, 2.017); force (2.9, 5.9, -4.6); work (-0.1)
C2: at (-0.104, -0.232, 0.876); relaxed (-0.106, -0.243, 0.861); force (-2.6, 3.2, -18.8); work (0.1)
C3: at (-0.161, 0.473, -0.502); relaxed (-0.194, 0.473, -0.482); force (-68.5, -16.8, 19.8); work (1.3)
C4: at (-0.207, -0.528, -1.653); relaxed (-0.211, -0.505, -1.649); force (-9.2, 27.4, -0.2); work (0.3)
Br5: at (-0.443, 0.474, -3.342); relaxed (-0.447, 0.443, -3.339); force (-0.4, -7.2, 5.1); work (0.1)
C6: at (0.995, -1.292, -1.739); relaxed (1.018, -1.287, -1.729); force (75.8, -45.7, -1.3); work (0.8)
N7: at (2.010, -1.902, -1.731); relaxed (1.999, -1.899, -1.743); force (-56.6, 33.2, -1.1); work (0.4)
H8: at (-0.045, 0.241, 2.944); relaxed (-0.052, 0.234, 2.975); force (-1.2, -1.2, 11.1); work (0.2)
H9: at (-0.994, 1.366, 1.975); relaxed (-0.999, 1.362, 2.009); force (-5.7, 4.5, 4.0); work (0.1)
H10: at (0.760, 1.463, 1.969); relaxed (0.761, 1.413, 1.951); force (-4.4, -7.5, -3.2); work (0.2)
H11: at (0.789, -0.838, 0.943); relaxed (0.798, -0.853, 0.890); force (5.6, -6.1, -2.7); work (0.1)
H12: at (-0.969, -0.917, 0.953); relaxed (-0.953, -0.926, 0.964); force (7.7, 7.5, 2.0); work (0.0)
H13: at (0.613, 1.155, -0.626); relaxed (0.648, 1.154, -0.606); force (37.1, 25.0, -5.8); work (0.6)
H14: at (-1.124, 1.086, -0.539); relaxed (-1.106, 1.067, -0.533); force (26.5, -18.5, -1.0); work (0.4)
H15: at (-1.056, -1.183, -1.553); relaxed (-1.058, -1.183, -1.585); force (-7.2, -3.8, -3.2); work (0.1)

Sum of the work: 4.6 kcal/mol. Energy above the relaxed shape: 4.7 kcal/mol

C[S@@](=O)\C=C/C=C/C=C/CN

C1: at (-1.684, -3.146, 3.427); relaxed (-1.767, -3.136, 3.422); force (19.9, -15.7, 10.1); work (-0.9)
S2: at (-2.498, -2.220, 2.122); relaxed (-2.612, -2.086, 2.228); force (-33.5, 119.1, 87.3); work (14.5)
O3: at (-2.227, -0.636, 2.594); relaxed (-2.199, -0.697, 2.528); force (-7.7, -102.8, -43.5); work (4.5)
C4: at (-1.642, -2.779, 0.780); relaxed (-1.754, -2.704, 0.810); force (-45.7, -55.7, 45.3); work (1.1)
C5: at (-1.023, -2.082, -0.070); relaxed (-1.010, -2.006, -0.067); force (29.0, 217.6, 72.2); work (8.6)
C6: at (-0.521, -0.476, 0.025); relaxed (-0.645, -0.607, -0.025); force (-34.2, -129.5, -47.0); work (11.8)
C7: at (0.141, 0.024, -1.062); relaxed (0.123, -0.060, -0.988); force (-29.0, -112.7, 18.6); work (5.7)
C8: at (0.389, 1.348, -1.014); relaxed (0.520, 1.332, -0.997); force (117.6, 118.7, -59.9); work (6.2)
C9: at (1.347, 1.918, -1.947); relaxed (1.264, 1.885, -1.966); force (-126.0, -284.4, 9.7); work (9.8)
C10: at (1.836, 3.099, -2.000); relaxed (1.667, 3.322, -1.994); force (-203.4, 235.5, 105.8); work (43.8)
N11: at (2.973, 3.443, -2.346); relaxed (3.120, 3.426, -2.144); force (352.2, 21.0, 55.9); work (31.4)
H12: at (-2.135, -2.846, 4.493); relaxed (-2.202, -2.908, 4.393); force (25.1, -16.4, -61.3); work (2.7)
H13: at (-1.856, -4.236, 3.120); relaxed (-1.931, -4.182, 3.174); force (5.0, 30.4, 21.5); work (1.2)
H14: at (-0.563, -2.912, 3.273); relaxed (-0.708, -2.886, 3.407); force (-40.8, -7.3, 18.5); work (4.1)
H15: at (-1.959, -3.791, 0.571); relaxed (-1.968, -3.752, 0.635); force (6.7, -8.3, 0.3); work (-0.2)
H16: at (-0.537, -2.472, -0.758); relaxed (-0.630, -2.563, -0.918); force (85.2, -89.3, -156.2); work (12.6)
H17: at (-0.988, -0.086, 0.870); relaxed (-1.001, -0.008, 0.802); force (-6.0, 38.0, 25.3); work (0.7)
H18: at (0.559, -0.739, -1.843); relaxed (0.472, -0.680, -1.809); force (-21.9, 43.3, 29.1); work (2.7)
H19: at (0.184, 1.910, -0.098); relaxed (0.180, 1.945, -0.169); force (-6.0, -2.2, -10.6); work (0.3)
H20: at (1.564, 1.221, -2.873); relaxed (1.617, 1.274, -2.791); force (-3.0, 25.5, 43.6); work (2.4)
H21: at (1.277, 3.680, -2.654); relaxed (1.219, 3.803, -2.866); force (-51.7, 17.8, -55.8); work (8.5)
H22: at (1.202, 3.821, -1.117); relaxed (1.272, 3.826, -1.106); force (40.5, -38.9, -13.2); work (1.2)
H23: at (3.701, 2.971, -1.241); relaxed (3.578, 3.069, -1.316); force (-33.1, 27.9, -84.9); work (6.6)
H24: at (3.375, 4.413, -2.213); relaxed (3.397, 4.393, -2.241); force (-39.3, -31.6, -10.8); work (0.0)

Sum of the work: 179.4 kcal/mol. Energy above the relaxed shape: 199.2 kcal/mol